## Bond strengths of O=C(CC(F)(F)F)CP(=O)(O)O, calculated (isolated molecules, 298.15 K, from a machine-learned potential, ±2 kJ/mol)

bond: radicals formed | bond dissociation enthalpy (kJ/mol)
- C-F: O=C(C[C](F)F)CP(=O)(O)O + fluorine atom, [F] | 530
- O-P: O=C(C[P](=O)O)CC(F)(F)F + hydroxyl radical, [OH] | 511
- O-H: [O]P(=O)(O)CC(=O)CC(F)(F)F + hydrogen atom, [H] | 487
- C-H: O=C([CH]C(F)(F)F)CP(=O)(O)O + hydrogen atom, [H] | 412
- C-H: O=C([CH]P(=O)(O)O)CC(F)(F)F + hydrogen atom, [H] | 399
- C-C: [CH2]C(=O)CP(=O)(O)O + F[C](F)F | 378
- C-P: [CH2]C(=O)CC(F)(F)F + O=[P](O)O | 360
- C-C: O=[C]CP(=O)(O)O + [CH2]C(F)(F)F | 357
- C-C: O=[C]CC(F)(F)F + [CH2]P(=O)(O)O | 355